Computed effects of one substituent (isolated molecules, 298.15 K, ±0.02 eV)

**Bond dissociation enthalpy**

| substituent | molecule | product | bond dissociation enthalpy (eV) |
| --- | --- | --- | --- |
| hydroxy | NC(=O)CNCO | NC(=O)[CH]NCO + [H] | 3.569 |
| cyano | N#CCNCC(N)=O | N#CCN[CH]C(N)=O + [H] | 3.641 |
| methylsulfonyl | CS(=O)(=O)CNCC(N)=O | CS(=O)(=O)CN[CH]C(N)=O + [H] | 3.654 |
| carbamoyl | NC(=O)CNCC(N)=O | NC(=O)[CH]NCC(N)=O + [H] | 3.695 |
| acetoxy | CC(=O)OCNCC(N)=O | CC(=O)OCN[CH]C(N)=O + [H] | 3.699 |
| dimethylamino | CN(C)CNCC(N)=O | CN(C)CN[CH]C(N)=O + [H] | 3.720 |
| isopropyl | CC(C)CNCC(N)=O | CC(C)CN[CH]C(N)=O + [H] | 3.725 |
| ethyl | CCCNCC(N)=O | CCCN[CH]C(N)=O + [H] | 3.726 |
| tert-butyl | CC(C)(C)CNCC(N)=O | CC(C)(C)CN[CH]C(N)=O + [H] | 3.730 |
| cyclopropyl | NC(=O)CNCC1CC1 | NC(=O)[CH]NCC1CC1 + [H] | 3.730 |
| acetyl | CC(=O)CNCC(N)=O | CC(=O)CN[CH]C(N)=O + [H] | 3.731 |
| H | CNCC(N)=O | CN[CH]C(N)=O + [H] | 3.733 |
| amino | NCNCC(N)=O | NCN[CH]C(N)=O + [H] | 3.734 |
| methyl | CCNCC(N)=O | CCN[CH]C(N)=O + [H] | 3.735 |
| formyl | NC(=O)CNCC=O | NC(=O)[CH]NCC=O + [H] | 3.736 |
| acetamido | CC(=O)NCNCC(N)=O | CC(=O)NCN[CH]C(N)=O + [H] | 3.744 |
| methylthio | CSCNCC(N)=O | CSCN[CH]C(N)=O + [H] | 3.748 |
| benzyl | NC(=O)CNCCc1ccccc1 | NC(=O)[CH]NCCc1ccccc1 + [H] | 3.751 |
| methoxycarbonyl | COC(=O)CNCC(N)=O | COC(=O)CN[CH]C(N)=O + [H] | 3.759 |
| hydroxymethyl | NC(=O)CNCCO | NC(=O)[CH]NCCO + [H] | 3.764 |
| vinyl | C=CCNCC(N)=O | C=CCN[CH]C(N)=O + [H] | 3.765 |
| phenyl | NC(=O)CNCc1ccccc1 | NC(=O)[CH]NCc1ccccc1 + [H] | 3.766 |
| carboxy | NC(=O)CNCC(=O)O | NC(=O)[CH]NCC(=O)O + [H] | 3.767 |
| mercapto | NC(=O)CNCS | NC(=O)[CH]NCS + [H] | 3.775 |
| methoxy | COCNCC(N)=O | COCN[CH]C(N)=O + [H] | 3.782 |
| ethynyl | C#CCNCC(N)=O | C#CCN[CH]C(N)=O + [H] | 3.802 |
| trifluoromethyl | NC(=O)CNCC(F)(F)F | NC(=O)[CH]NCC(F)(F)F + [H] | 3.818 |
| aminomethyl | NCCNCC(N)=O | NCCN[CH]C(N)=O + [H] | 3.818 |
| fluoro | NC(=O)CNCF | NC(=O)[CH]NCF + [H] | 3.831 |
| bromo | NC(=O)CNCBr | NC(=O)[CH]NCBr + [H] | 3.836 |
| chloro | NC(=O)CNCCl | NC(=O)[CH]NCCl + [H] | 3.838 |
| nitro | NC(=O)CNC[N+](=O)[O-] | NC(=O)[CH]NC[N+](=O)[O-] + [H] | 3.844 |

**Hydrogenation of the C=N bond with [H][H]**

| substituent | molecule | product | reaction enthalpy (eV) |
| --- | --- | --- | --- |
| acetamido | CC(=O)NCC(=N)C1CO1 | CC(=O)NCC(N)C1CO1 | -0.978 |
| cyanomethyl | N#CCCC(=N)C1CO1 | N#CCCC(N)C1CO1 | -0.935 |
| H | CC(=N)C1CO1 | CC(N)C1CO1 | -0.912 |
| hydroxymethyl | N=C(CCO)C1CO1 | NC(CCO)C1CO1 | -0.870 |
| aminomethyl | N=C(CCN)C1CO1 | NCCC(N)C1CO1 | -0.857 |
| tert-butyl | CC(C)(C)CC(=N)C1CO1 | CC(C)(C)CC(N)C1CO1 | -0.854 |

**Hydrolysis of the C(=O)-N bond with O**

| substituent | molecule | product | reaction enthalpy (eV) |
| --- | --- | --- | --- |
| H | CC(=O)NC[N+](=O)[O-] | CC(=O)O + NC[N+](=O)[O-] | 0.156 |
| methyl | CCC(=O)NC[N+](=O)[O-] | CCC(=O)O + NC[N+](=O)[O-] | 0.159 |
| ethyl | CCCC(=O)NC[N+](=O)[O-] | CCCC(=O)O + NC[N+](=O)[O-] | 0.174 |
| hydroxy | O=C(CO)NC[N+](=O)[O-] | NC[N+](=O)[O-] + O=C(O)CO | 0.178 |
| isopropyl | CC(C)CC(=O)NC[N+](=O)[O-] | CC(C)CC(=O)O + NC[N+](=O)[O-] | 0.184 |
| hydroxymethyl | O=C(CCO)NC[N+](=O)[O-] | NC[N+](=O)[O-] + O=C(O)CCO | 0.188 |
| tert-butyl | CC(C)(C)CC(=O)NC[N+](=O)[O-] | CC(C)(C)CC(=O)O + NC[N+](=O)[O-] | 0.198 |
| acetoxy | CC(=O)OCC(=O)NC[N+](=O)[O-] | CC(=O)OCC(=O)O + NC[N+](=O)[O-] | 0.203 |
| trifluoromethyl | O=C(CC(F)(F)F)NC[N+](=O)[O-] | NC[N+](=O)[O-] + O=C(O)CC(F)(F)F | 0.208 |
| vinyl | C=CCC(=O)NC[N+](=O)[O-] | C=CCC(=O)O + NC[N+](=O)[O-] | 0.213 |
| cyclopropyl | O=C(CC1CC1)NC[N+](=O)[O-] | NC[N+](=O)[O-] + O=C(O)CC1CC1 | 0.217 |
| benzyl | O=C(CCc1ccccc1)NC[N+](=O)[O-] | NC[N+](=O)[O-] + O=C(O)CCc1ccccc1 | 0.219 |
| amino | NCC(=O)NC[N+](=O)[O-] | NCC(=O)O + NC[N+](=O)[O-] | 0.259 |
| cyano | N#CCC(=O)NC[N+](=O)[O-] | N#CCC(=O)O + NC[N+](=O)[O-] | 0.267 |
| formyl | O=CCC(=O)NC[N+](=O)[O-] | NC[N+](=O)[O-] + O=CCC(=O)O | 0.269 |
| phenyl | O=C(Cc1ccccc1)NC[N+](=O)[O-] | NC[N+](=O)[O-] + O=C(O)Cc1ccccc1 | 0.270 |
| nitro | O=C(C[N+](=O)[O-])NC[N+](=O)[O-] | NC[N+](=O)[O-] + O=C(O)C[N+](=O)[O-] | 0.273 |
| methylperoxy | COOCC(=O)NC[N+](=O)[O-] | COOCC(=O)O + NC[N+](=O)[O-] | 0.275 |
| aminomethyl | NCCC(=O)NC[N+](=O)[O-] | NCCC(=O)O + NC[N+](=O)[O-] | 0.279 |
| mercapto | O=C(CS)NC[N+](=O)[O-] | NC[N+](=O)[O-] + O=C(O)CS | 0.280 |
| ethynyl | C#CCC(=O)NC[N+](=O)[O-] | C#CCC(=O)O + NC[N+](=O)[O-] | 0.289 |
| bromo | O=C(CBr)NC[N+](=O)[O-] | NC[N+](=O)[O-] + O=C(O)CBr | 0.290 |
| chloro | O=C(CCl)NC[N+](=O)[O-] | NC[N+](=O)[O-] + O=C(O)CCl | 0.294 |
| acetyl | CC(=O)CC(=O)NC[N+](=O)[O-] | CC(=O)CC(=O)O + NC[N+](=O)[O-] | 0.297 |
| carboxy | O=C(O)CC(=O)NC[N+](=O)[O-] | NC[N+](=O)[O-] + O=C(O)CC(=O)O | 0.299 |
| methoxycarbonyl | COC(=O)CC(=O)NC[N+](=O)[O-] | COC(=O)CC(=O)O + NC[N+](=O)[O-] | 0.301 |
| fluoro | O=C(CF)NC[N+](=O)[O-] | NC[N+](=O)[O-] + O=C(O)CF | 0.309 |
| methoxy | COCC(=O)NC[N+](=O)[O-] | COCC(=O)O + NC[N+](=O)[O-] | 0.318 |
| dimethoxyphosphoryloxy | COP(=O)(OC)OCC(=O)NC[N+](=O)[O-] | COP(=O)(OC)OCC(=O)O + NC[N+](=O)[O-] | 0.325 |
| methylthio | CSCC(=O)NC[N+](=O)[O-] | CSCC(=O)O + NC[N+](=O)[O-] | 0.326 |
| dimethylamino | CN(C)CC(=O)NC[N+](=O)[O-] | CN(C)CC(=O)O + NC[N+](=O)[O-] | 0.328 |
| dimethoxyphosphoryl | COP(=O)(CC(=O)NC[N+](=O)[O-])OC | COP(=O)(CC(=O)O)OC + NC[N+](=O)[O-] | 0.380 |
| dimethylphosphoryl | CP(C)(=O)CC(=O)NC[N+](=O)[O-] | CP(C)(=O)CC(=O)O + NC[N+](=O)[O-] | 0.385 |
| methylsulfonyl | CS(=O)(=O)CC(=O)NC[N+](=O)[O-] | CS(=O)(=O)CC(=O)O + NC[N+](=O)[O-] | 0.389 |